**Computed electron affinities of radicals (isolated molecules, 298.15 K, machine-learned potential, ±2 kJ/mol)**

radical,anion,electron affinity (kJ/mol)
CCC([CH]C=O)C(C)C,CCC([CH-]C=O)C(C)C,179